## Reaction thermochemistry (computed, isolated molecules, 298.15 K, ±3 kJ/mol)

reaction	heat of reaction (kJ/mol)
CC(=O)OCNCSCCl + hydrogen chloride, Cl = CSCNCOC(C)=O + chlorine, ClCl	112
CC(=O)OCNCS(C)=O + water, O = CSCNCOC(C)=O + hydrogen peroxide, OO	211
ethane, CC + CSCNCOC=O = CSCNCOC(C)=O + methane, C	-47
acetic acid, CC(=O)O + CSCNCO = CSCNCOC(C)=O + water, O	-18